Distorted molecules: calculated positions (Å) and forces (eV/Å, ±0.009); atoms in the order of the SMILES, hydrogens last

NC(=O)[C@H]1CN([N+](=O)[O-])CCO1:

Energy above the relaxed shape: 0.392 eV

{"atoms": ["N", "C", "O", "C", "C", "N", "N", "O", "O", "C", "C", "O", "H", "H", "H", "H", "H", "H", "H", "H", "H"],
 "positions": [[0.475, -3.14, 0.172], [1.189, -2.038, 0.429], [2.396, -2.013, 0.426], [0.382, -0.784, 0.599], [0.959, 0.279, -0.304], [0.118, 1.527, -0.133], [0.636, 2.649, -0.824], [-0.202, 3.58, -1.014], [1.818, 2.63, -1.036], [-1.287, 1.286, -0.261], [-1.704, 0.184, 0.627], [-0.982, -0.992, 0.371], [-0.561, -3.1, 0.105], [0.956, -4.005, -0.01], [0.596, -0.414, 1.632], [0.856, -0.014, -1.381], [2.013, 0.51, -0.106], [-1.489, 1.083, -1.325], [-1.804, 2.23, -0.049], [-2.757, -0.004, 0.451], [-1.586, 0.483, 1.633]],
 "forces": [[-1.948, -0.656, -0.086], [-0.326, -0.331, -0.787], [0.809, 0.195, 0.352], [0.865, 0.963, 1.041], [-0.519, 1.345, -1.511], [1.947, -0.697, 0.32], [-2.659, 0.504, 1.03], [1.948, -1.596, -0.047], [0.384, 0.564, -0.548], [-0.279, 1.683, -1.689], [-0.729, -0.289, -0.649], [-0.054, -0.49, 0.042], [1.535, 0.002, 0.143], [-0.016, 0.16, 0.05], [-0.495, -0.35, -0.33], [0.194, -0.046, 0.717], [-0.561, -0.219, 0.146], [-0.27, -0.314, 0.21], [-0.002, -0.399, 0.217], [-0.057, -0.285, -0.012], [0.235, 0.255, 1.392]]}

COC(=O)C(=O)Cl:

Energy above the relaxed shape: 1.261 eV

{"atoms": ["C", "O", "C", "O", "C", "O", "Cl", "H", "H", "H"],
 "positions": [[1.696, 0.082, 0.157], [0.417, -0.544, -0.062], [-0.618, 0.265, 0.102], [-0.59, 1.422, 0.408], [-1.994, -0.553, -0.031], [-2.529, -1.06, 0.703], [-2.462, -0.339, -1.801], [1.824, 0.91, -0.533], [1.758, 0.443, 1.179], [2.428, -0.694, -0.026]],
 "forces": [[0.039, 0.038, -0.089], [-0.177, -0.048, -0.085], [-0.881, -0.47, 0.563], [-0.06, -0.152, -0.205], [11.577, 10.322, -13.743], [-10.22, -9.518, 13.505], [-0.267, -0.165, 0.026], [0.007, -0.018, 0.018], [-0.011, 0.011, 0.014], [-0.006, 0.0, -0.004]]}

CC(=O)NC/C=C\C(F)F:

Energy above the relaxed shape: 4.087 eV

{"atoms": ["C", "C", "O", "N", "C", "C", "C", "C", "F", "F", "H", "H", "H", "H", "H", "H", "H", "H", "H"],
 "positions": [[-3.046, 0.63, -0.199], [-1.538, 0.387, 0.26], [-1.201, -0.226, 1.015], [-0.701, 1.084, -0.562], [0.777, 1.021, -0.419], [1.367, -0.258, -0.996], [1.833, -1.21, -0.226], [1.952, -1.293, 1.226], [2.165, -2.576, 1.683], [2.91, -0.557, 1.588], [-3.382, -0.345, -0.407], [-3.109, 1.222, -0.886], [-3.635, 0.876, 0.743], [-1.074, 1.62, -1.397], [1.24, 1.854, -0.787], [0.932, 1.033, 0.756], [1.348, -0.316, -2.004], [2.255, -2.124, -0.829], [0.942, -0.958, 1.769]],
 "forces": [[1.58, -6.101, 10.071], [-9.581, 15.207, -19.314], [7.958, -15.83, 19.899], [1.356, 2.572, -3.396], [-1.851, -2.783, 3.75], [-0.992, 2.267, 3.379], [1.339, -4.021, -2.947], [-5.784, -1.21, 1.076], [0.213, 0.306, -0.58], [3.734, 2.436, 1.912], [-0.556, -1.157, -0.8], [-1.073, 6.559, -7.456], [0.749, 0.228, -1.302], [0.632, -1.135, 1.823], [0.867, 2.22, -1.1], [-0.021, 0.003, -2.359], [0.11, -0.48, -3.021], [-0.749, 1.544, 1.502], [2.07, -0.626, -1.139]]}

CP(C)[C@H](O)/C=C\C(=O)[C@H]1CO1:

Energy above the relaxed shape: 0.380 eV

{"atoms": ["C", "P", "C", "C", "O", "C", "C", "C", "O", "C", "C", "O", "H", "H", "H", "H", "H", "H", "H", "H", "H", "H", "H", "H", "H"],
 "positions": [[-0.451, -2.415, -0.189], [1.304, -2.247, 0.307], [1.253, -3.052, 1.944], [1.291, -0.467, 0.85], [0.253, -0.161, 1.849], [1.325, 0.426, -0.325], [0.429, 1.162, -0.909], [-1.019, 1.333, -0.606], [-1.668, 0.703, 0.194], [-1.737, 2.465, -1.341], [-1.186, 3.757, -1.429], [-1.242, 2.922, -2.566], [-0.645, -1.827, -1.058], [-1.113, -2.114, 0.602], [-0.622, -3.494, -0.391], [1.068, -4.114, 1.796], [0.489, -2.591, 2.559], [2.229, -2.965, 2.433], [2.21, -0.342, 1.413], [-0.56, 0.025, 1.342], [2.301, 0.362, -0.823], [0.733, 1.73, -1.85], [-2.809, 2.299, -1.325], [-1.853, 4.624, -1.483], [-0.177, 3.942, -1.009]],
 "forces": [[0.397, -1.204, 0.406], [0.201, -0.154, -0.466], [0.376, 0.085, 0.021], [-1.563, 0.351, 1.77], [0.854, -0.232, -1.191], [2.414, -1.749, 0.639], [-1.958, 2.368, -2.73], [0.745, 1.187, -0.537], [-0.416, -0.526, 0.382], [-1.282, -2.92, 0.7], [1.129, 2.626, 0.353], [0.647, -0.061, -0.795], [-0.162, 0.247, -0.707], [-0.339, 0.171, 0.396], [0.02, 0.706, -0.085], [-0.142, -0.019, 0.029], [-0.136, -0.063, 0.188], [-0.186, 0.062, -0.079], [0.324, 0.054, -0.024], [0.173, -0.093, 0.224], [-0.289, 0.195, 0.18], [-0.413, -0.808, 1.374], [-0.003, 0.192, 0.155], [0.301, -0.313, 0.172], [-0.692, -0.1, -0.376]]}